## Computed proton affinities of C=CCNC(=O)C(N)C#N (isolated molecules, 298.15 K, ±0.5 kcal/mol)

ion formed	atom	proton affinity (kcal/mol)
C=CCNC(=[OH+])C(N)C#N	O	210.8
C=CCNC(=O)C([NH3+])C#N	N	209.1
C=CCNC(=O)C(N)C#[NH+]	N	193.3